Geometry and vibrations, computed (isolated molecules, Å, at the energy minimum)

COc1ccc(/C=C/C=N/O)cn1, C9H10N2O2

23
COc1ccc(/C=C/C=N/O)cn1 C9H10N2O2
C -0.007 0.191 -0.001
H 0.137 -3.114 0.794
H 0.123 2.995 -3.079
C -0.331 -1.743 4.490
N 0.332 1.647 -4.621
H 0.432 2.452 -6.296
C 0.108 -1.200 -0.191
O 0.341 2.803 -5.407
C -0.115 -1.472 2.165
O -0.163 -2.327 3.200
H 0.240 -1.610 -1.183
H -0.352 -2.580 5.180
C 0.171 0.903 -2.393
N -0.224 -0.177 2.379
C 0.205 1.954 -3.383
C -0.170 0.627 1.306
H -0.049 2.205 -0.775
C 0.037 1.168 -1.081
H 0.496 -1.076 4.722
C 0.054 -2.042 0.891
H -1.261 -1.182 4.540
H -0.263 1.687 1.510
H 0.259 -0.108 -2.767

Harmonic vibrations (cm^-1): 33, 69, 84, 102, 143, 196, 201, 230, 240, 316, 318, 396, 417, 438, 453, 484, 546, 582, 639, 659, 767, 800, 842, 861, 869, 946, 953, 988, 988, 1002, 1035, 1066, 1146, 1177, 1185, 1210, 1245, 1271, 1283, 1305, 1323, 1341, 1352, 1411, 1453, 1477, 1495, 1510, 1540, 1612, 1644, 1660, 1686, 3057, 3123, 3136, 3143, 3163, 3170, 3184, 3195, 3220, 3841
Zero-point energy: 4.911 eV
Entropy at 298.15 K (vibrations below 60 cm^-1 counted as 60): 461.4 J/(mol K)
Rotational constants (GHz): 4.407, 0.243, 0.231

COc1ccc(/C=C\C=N/O)cn1, C9H10N2O2

23
COc1ccc(/C=C\C=N/O)cn1 C9H10N2O2
H 0.026 -2.682 1.298
C -0.235 -1.637 1.190
H -2.008 2.871 3.922
C 1.705 -0.047 -2.319
C 0.313 -1.789 -1.236
H 1.273 -2.022 -3.082
O 2.141 -0.331 -4.478
H -2.523 2.589 2.235
H 2.614 0.175 -5.141
C -0.979 0.438 2.080
H 1.775 0.562 -1.427
C -1.708 2.498 2.949
O -1.373 1.128 3.162
N 2.270 0.482 -3.344
H -0.530 0.822 -1.099
H -0.011 -2.823 -1.263
C -0.518 0.311 -0.145
C -0.653 -0.913 2.280
C -0.130 -1.021 -0.070
N -0.930 1.037 0.906
H -0.850 3.050 2.575
H -0.740 -1.344 3.265
C 1.071 -1.352 -2.260

Harmonic vibrations (cm^-1): 41, 49, 77, 133, 150, 188, 210, 225, 271, 313, 359, 417, 425, 451, 529, 552, 603, 628, 646, 727, 762, 785, 807, 850, 863, 924, 925, 968, 990, 1002, 1036, 1065, 1107, 1146, 1185, 1208, 1215, 1250, 1300, 1326, 1330, 1347, 1364, 1413, 1446, 1476, 1495, 1510, 1536, 1606, 1648, 1653, 1685, 3058, 3137, 3152, 3171, 3179, 3182, 3190, 3214, 3220, 3849
Zero-point energy: 4.933 eV
Entropy at 298.15 K (vibrations below 60 cm^-1 counted as 60): 457.4 J/(mol K)
Rotational constants (GHz): 1.994, 0.343, 0.301